A distorted molecule: computed forces (eV/Å, ±0.009) and positions (Å); atoms in the order of the SMILES, hydrogens last

## COCCC(=O)c1ccc(C#N)cc1

Energy above the relaxed shape: 0.415 eV

atom Fx Fy Fz x y z
C1 -0.922 -0.673 -2.614 0.316 2.029 -2.892
O2 -0.014 -0.894 0.752 0.196 0.886 -2.124
C3 -0.683 -0.020 0.119 -0.792 -0.003 -2.593
C4 -0.858 1.264 -0.829 -0.906 -1.197 -1.626
C5 2.798 -0.907 -0.149 -1.444 -0.694 -0.309
O6 -2.833 0.719 0.347 -2.589 -0.438 -0.190
C7 1.581 0.410 0.524 -0.500 -0.576 0.839
C8 -2.702 -0.328 -0.062 -0.982 -0.506 2.129
C9 -1.364 0.188 0.379 -0.196 -0.378 3.245
C10 1.520 -0.323 -0.023 1.141 -0.263 3.088
C11 1.535 0.202 2.042 1.989 -0.102 4.205
N12 -0.955 -0.096 -1.208 2.705 0.008 5.127
C13 1.271 0.880 -1.065 1.712 -0.363 1.831
C14 -0.825 -0.358 -1.544 0.909 -0.459 0.722
H15 0.027 0.078 0.266 -0.622 2.591 -2.952
H16 0.916 0.728 0.579 1.097 2.623 -2.521
H17 -0.059 0.376 1.034 0.549 1.740 -3.969
H18 0.390 -0.101 -0.114 -0.591 -0.342 -3.609
H19 0.127 -0.008 0.193 -1.767 0.506 -2.653
H20 0.102 -0.026 0.001 -1.654 -1.881 -2.029
H21 0.981 -0.645 0.213 0.036 -1.666 -1.564
H22 0.888 0.012 -0.130 -2.085 -0.557 2.263
H23 0.004 -0.033 0.165 -0.653 -0.309 4.216
H24 -0.801 -0.318 0.527 2.791 -0.190 1.647
H25 -0.122 -0.131 0.597 1.348 -0.400 -0.284